**Computed conformers of CC(C)[C@H]1CSC[C@H](C=O)CC[C@H]1OC(F)(F)F (gas phase, atoms numbered as in the SMILES, hydrogens last, ±0.1 kcal/mol)**

conformer	shape	ΔE (kcal/mol)
1	C1-C2-C4-C5 -44°; C7-C8-C9-O10 -4°; C12-C13-O14-C15 -95°; C13-O14-C15-F16 175°	0.00
2	C1-C2-C4-C5 -46°; C7-C8-C9-O10 -132°; C12-C13-O14-C15 -103°; C13-O14-C15-F16 57°	0.16
3	C1-C2-C4-C5 177°; C7-C8-C9-O10 -133°; C12-C13-O14-C15 -69°; C13-O14-C15-F16 -160°	1.24
4	C1-C2-C4-C5 -64°; C7-C8-C9-O10 -126°; C12-C13-O14-C15 -94°; C13-O14-C15-F16 56°	1.45
5	C1-C2-C4-C5 58°; C7-C8-C9-O10 -1°; C12-C13-O14-C15 -111°; C13-O14-C15-F16 59°	1.96